## Acidities, calculated (isolated molecules, 298.15 K, ±0.6 kcal/mol)

### C=CCC#CCC(N)=O

ion formed: atom, deprotonation enthalpy (kcal/mol)
C=CCC#CCC([NH-])=O: N, 356.8
C=CCC#C[CH-]C(N)=O: C, 357.0

### CCc1nsnc1NCc1cc(C(C)=O)ccc1C

CCc1nsnc1[N-]Cc1cc(C(C)=O)ccc1C: N, 343.5
[CH2-]C(=O)c1ccc(C)c(CNc2nsnc2CC)c1: C, 357.3